## Calculated conformers (isolated molecules, atoms numbered as in the SMILES, hydrogens last, machine-learned potential, ±0.004 eV)

### COc1cc(C[C@@H]2CCO[C@H]3CCCCC[C@H]3C2)n[nH]1

conformer,shape,relative energy (eV)
1,C1-O2-C3-C4 -1°; C4-C5-C6-C7 57°; C5-C6-C7-C8 -174°,0.000
2,C1-O2-C3-C4 0°; C4-C5-C6-C7 122°; C5-C6-C7-C8 -64°,0.038
3,C1-O2-C3-C4 -1°; C4-C5-C6-C7 -125°; C5-C6-C7-C8 -175°,0.039
4,C1-O2-C3-C4 0°; C4-C5-C6-C7 79°; C5-C6-C7-C8 56°,0.039
5,C1-O2-C3-C4 0°; C4-C5-C6-C7 -75°; C5-C6-C7-C8 67°,0.047

### COc1cc(CCNO)cc(Oc2cc(Cl)nc3conc23)c1

conformer,shape,relative energy (eV)
1,C1-O2-C3-C4 -1°; C4-C5-C6-C7 -87°; C5-C6-C7-N8 58°; C6-C7-N8-O9 53°; C7-N8-O9-H33 124°,0.000
2,C1-O2-C3-C4 -178°; C4-C5-C6-C7 69°; C5-C6-C7-N8 41°; C6-C7-N8-O9 64°; C7-N8-O9-H33 -128°; hydrogen bond O9-H···N21 2.07 Å,0.055
3,C1-O2-C3-C4 0°; C4-C5-C6-C7 -85°; C5-C6-C7-N8 180°; C6-C7-N8-O9 -76°; C7-N8-O9-H33 128°,0.066
4,C1-O2-C3-C4 179°; C4-C5-C6-C7 88°; C5-C6-C7-N8 -177°; C6-C7-N8-O9 57°; C7-N8-O9-H33 125°,0.077
5,C1-O2-C3-C4 -180°; C4-C5-C6-C7 92°; C5-C6-C7-N8 -180°; C6-C7-N8-O9 -172°; C7-N8-O9-H33 -126°,0.099

### COc1cc(CN(CCO)c2ccccc2)ccc1S(C)(=O)=O

conformer,shape,relative energy (eV)
1,C1-O2-C3-C4 6°; C4-C5-C6-N7 179°; C5-C6-N7-C8 80°; C6-N7-C8-C9 90°; N7-C8-C9-O10 60°,0.000
2,C1-O2-C3-C4 7°; C4-C5-C6-N7 171°; C5-C6-N7-C8 -111°; C6-N7-C8-C9 103°; N7-C8-C9-O10 -67°,0.004
3,C1-O2-C3-C4 75°; C4-C5-C6-N7 3°; C5-C6-N7-C8 83°; C6-N7-C8-C9 108°; N7-C8-C9-O10 -56°,0.005
4,C1-O2-C3-C4 -4°; C4-C5-C6-N7 16°; C5-C6-N7-C8 94°; C6-N7-C8-C9 -94°; N7-C8-C9-O10 -174°,0.025
5,C1-O2-C3-C4 3°; C4-C5-C6-N7 -1°; C5-C6-N7-C8 85°; C6-N7-C8-C9 108°; N7-C8-C9-O10 -56°,0.189